Tautomers (calculated, gas phase, 298.15 K, from a machine-learned potential, ±0.016 eV)

tautomer A,tautomer B,ΔH (A to B) (eV),ΔG (A to B) (eV)
CCOc1ncc(S)o1,CCOC1=NCC(=S)O1,-0.012,0.005
CCOc1nn[nH]n1,CCOc1nnn[nH]1,0.007,0.001
CCOc1nnc(N)s1,CCOc1n[nH]c(=N)s1,0.245,0.241
CCOc1nnc[nH]1,CCOc1nc[nH]n1,-0.220,-0.210
CCOc1nnc[nH]1,CCOc1ncn[nH]1,-0.281,-0.281